**Bond strengths (computed, isolated molecules, 298.15 K, from a machine-learned potential, ±0.6 kcal/mol)**

CC(=O)Oc1cccc(C)c1

bond: radicals formed; bond dissociation enthalpy (kcal/mol)
C-C: [CH3] (methyl radical) + Cc1cccc(O[C]=O)c1; 93.6
C-O: C[C]=O (acetyl radical) + Cc1cccc([O])c1; 75.7
C-O: CC([O])=O + Cc1c[c]ccc1; 99.9
C-C: CC(=O)Oc1c[c]ccc1 + [CH3] (methyl radical); 103.5
C-H: [CH2]C(=O)Oc1cccc(C)c1 + [H] (hydrogen atom); 98.5
C-H: CC(=O)Oc1[c]ccc(C)c1 + [H] (hydrogen atom); 114.1
C-H: CC(=O)Oc1c[c]cc(C)c1 + [H] (hydrogen atom); 112.8
C-H: CC(=O)Oc1cc[c]c(C)c1 + [H] (hydrogen atom); 113.2
C-H: [CH2]c1cccc(OC(C)=O)c1 + [H] (hydrogen atom); 89.7
C-H: CC(=O)Oc1[c]c(C)ccc1 + [H] (hydrogen atom); 113.5

CC(=O)Oc1cccc(N(C)C)c1

C-C: [CH3] (methyl radical) + CN(C)c1cccc(O[C]=O)c1; 92.3
C-O: C[C]=O (acetyl radical) + CN(C)c1cccc([O])c1; 75.4
C-O: CC([O])=O + CN(C)c1c[c]ccc1; 99.8
C-N: CC(=O)Oc1c[c]ccc1 + C[N]C; 94.9
C-N: C[N]c1cccc(OC(C)=O)c1 + [CH3] (methyl radical); 70.1
C-H: [CH2]C(=O)Oc1cccc(N(C)C)c1 + [H] (hydrogen atom); 98.5
C-H: CC(=O)Oc1[c]ccc(N(C)C)c1 + [H] (hydrogen atom); 114.9
C-H: CC(=O)Oc1c[c]cc(N(C)C)c1 + [H] (hydrogen atom); 112.5
C-H: CC(=O)Oc1cc[c]c(N(C)C)c1 + [H] (hydrogen atom); 111.9
C-H: [CH2]N(C)c1cccc(OC(C)=O)c1 + [H] (hydrogen atom); 90.2
C-H: CC(=O)Oc1[c]c(N(C)C)ccc1 + [H] (hydrogen atom); 111.3

CC(=O)c1cccc(C(=O)O)c1

C-C: [CH3] (methyl radical) + O=[C]c1cccc(C(=O)O)c1; 85.7
C-C: C[C]=O (acetyl radical) + O=C(O)c1c[c]ccc1; 98.1
C-C: CC(=O)c1c[c]ccc1 + O=[C]O; 106.8
C-O: CC(=O)c1cccc([C]=O)c1 + [OH] (hydroxyl radical); 109.9
C-H: [CH2]C(=O)c1cccc(C(=O)O)c1 + [H] (hydrogen atom); 96.8
C-H: CC(=O)c1[c]ccc(C(=O)O)c1 + [H] (hydrogen atom); 112.6
C-H: CC(=O)c1c[c]cc(C(=O)O)c1 + [H] (hydrogen atom); 113.1
C-H: CC(=O)c1cc[c]c(C(=O)O)c1 + [H] (hydrogen atom); 114.0
O-H: CC(=O)c1cccc(C([O])=O)c1 + [H] (hydrogen atom); 110.0
C-H: CC(=O)c1[c]c(C(=O)O)ccc1 + [H] (hydrogen atom); 113.1

CC(=O)c1cccc(C(F)(F)F)c1

C-C: [CH3] (methyl radical) + O=[C]c1cccc(C(F)(F)F)c1; 85.8
C-C: C[C]=O (acetyl radical) + FC(F)(F)c1c[c]ccc1; 97.9
C-C: CC(=O)c1c[c]ccc1 + F[C](F)F; 110.1
C-F: CC(=O)c1cccc([C](F)F)c1 + [F] (fluorine atom); 119.2
C-H: [CH2]C(=O)c1cccc(C(F)(F)F)c1 + [H] (hydrogen atom); 96.7
C-H: CC(=O)c1[c]ccc(C(F)(F)F)c1 + [H] (hydrogen atom); 112.6
C-H: CC(=O)c1c[c]cc(C(F)(F)F)c1 + [H] (hydrogen atom); 113.4
C-H: CC(=O)c1cc[c]c(C(F)(F)F)c1 + [H] (hydrogen atom); 114.4
C-H: CC(=O)c1[c]c(C(F)(F)F)ccc1 + [H] (hydrogen atom); 113.2